Computed conformers (isolated molecules, atoms numbered as in the SMILES, hydrogens last, machine-learned potential, ±0.1 kcal/mol)

**Oc1nnnn1/C=N/[C@@]12CCNC[C@]13CCOC[C@@H]3CC2**

conformer  shape                                                                                                                                                                                                                             ΔE (kcal/mol)
1          H22-O1-C2-N3 -180°; N5-N6-C7-N8 -180°; C7-N8-C9-C10 67°; N8 on C9 axial; C21 on C9 equatorial; C15 on C14 axial; C19 on C14 equatorial; C13 on C14 axial; C9 on C14 equatorial; C20 on C19 axial; hydrogen bond O1-H···N8 1.85 Å  0.00
2          H22-O1-C2-N3 180°; N5-N6-C7-N8 -179°; C7-N8-C9-C10 131°; N8 on C9 axial; C21 on C9 equatorial; C15 on C14 axial; C19 on C14 equatorial; C13 on C14 axial; C9 on C14 equatorial; C20 on C19 axial; hydrogen bond O1-H···N8 1.85 Å  0.07
3          H22-O1-C2-N3 -179°; N5-N6-C7-N8 179°; C7-N8-C9-C10 132°; hydrogen bond O1-H···N8 1.90 Å; hydrogen bond O1-H···N12 2.23 Å                                                                                                          3.18
4          H22-O1-C2-N3 179°; N5-N6-C7-N8 -179°; C7-N8-C9-C10 123°; hydrogen bond O1-H···N8 1.83 Å                                                                                                                                           4.09
5          H22-O1-C2-N3 0°; N5-N6-C7-N8 177°; C7-N8-C9-C10 62°; N8 on C9 axial; C21 on C9 equatorial; C15 on C14 axial; C19 on C14 equatorial; C13 on C14 axial; C9 on C14 equatorial; C20 on C19 axial                                      4.64

**Oc1nnnn1/C=N/[C@@]12CCNC[C@]13CCOC[C@H]3CC2**

conformer  shape                                                                                                                     ΔE (kcal/mol)
1          H22-O1-C2-N3 180°; N5-N6-C7-N8 180°; C7-N8-C9-C10 62°; hydrogen bond O1-H···N8 1.84 Å                                     0.00
2          H22-O1-C2-N3 -175°; N5-N6-C7-N8 -156°; C7-N8-C9-C10 71°; hydrogen bond O1-H···N8 2.18 Å; hydrogen bond O1-H···N12 1.80 Å  0.13
3          H22-O1-C2-N3 0°; N5-N6-C7-N8 -179°; C7-N8-C9-C10 63°                                                                      4.71
4          H22-O1-C2-N3 -1°; N5-N6-C7-N8 -177°; C7-N8-C9-C10 2°                                                                      6.38
5          H22-O1-C2-N3 0°; N5-N6-C7-N8 2°; C7-N8-C9-C10 62°                                                                         6.55

**Nc1nnc(CCO)cc1O**

conformer  shape                                                                                                                         ΔE (kcal/mol)
1          H12-N1-C2-N3 156°; N4-C5-C6-C7 18°; C5-C6-C7-O8 -67°; C6-C7-O8-H18 62°; C9-C10-O11-H20 0°; hydrogen bond O8-H···N4 2.06 Å     0.00
2          H12-N1-C2-N3 116°; N4-C5-C6-C7 -18°; C5-C6-C7-O8 68°; C6-C7-O8-H18 -63°; C9-C10-O11-H20 165°; hydrogen bond O8-H···N4 2.07 Å  0.35
3          H12-N1-C2-N3 19°; N4-C5-C6-C7 101°; C5-C6-C7-O8 67°; C6-C7-O8-H18 -174°; C9-C10-O11-H20 0°                                    2.29
4          H12-N1-C2-N3 -156°; N4-C5-C6-C7 79°; C5-C6-C7-O8 62°; C6-C7-O8-H18 -75°; C9-C10-O11-H20 0°                                    2.48
5          H12-N1-C2-N3 4°; N4-C5-C6-C7 96°; C5-C6-C7-O8 66°; C6-C7-O8-H18 -173°; C9-C10-O11-H20 -163°                                   2.91

**C#C[C@@]12CN[C@@H](N(C)CO)O[C@@H]1[C@@H](Oc1ccccc1)CN2**

conformer  shape                                                                                                                                                                                                               ΔE (kcal/mol)
1          N5-C6-N7-C8 64°; C6-N7-C9-O10 73°; N7-C9-O10-H33 -52°; C12-C13-O14-C15 -72°; C13-O14-C15-C16 -179°; C2 on C3 axial; N22 on C3 equatorial; N7 on C6 equatorial; C13 on C12 axial; hydrogen bond O10-H···N5 2.13 Å    0.00
2          N5-C6-N7-C8 -65°; C6-N7-C9-O10 59°; N7-C9-O10-H33 76°; C12-C13-O14-C15 -74°; C13-O14-C15-C16 175°; C2 on C3 axial; N22 on C3 equatorial; N7 on C6 equatorial; C13 on C12 axial                                      0.74
3          N5-C6-N7-C8 -168°; C6-N7-C9-O10 -153°; N7-C9-O10-H33 56°; C12-C13-O14-C15 -76°; C13-O14-C15-C16 -172°                                                                                                               0.82
4          N5-C6-N7-C8 -164°; C6-N7-C9-O10 79°; N7-C9-O10-H33 -59°; C12-C13-O14-C15 -166°; C13-O14-C15-C16 -4°; C2 on C3 axial; N22 on C3 equatorial; N7 on C6 equatorial; C13 on C12 axial; hydrogen bond O10-H···O11 2.10 Å  1.89
5          N5-C6-N7-C8 54°; C6-N7-C9-O10 -77°; N7-C9-O10-H33 52°; C12-C13-O14-C15 -154°; C13-O14-C15-C16 76°; C2 on C3 axial; N22 on C3 equatorial; N7 on C6 equatorial; C13 on C12 axial; hydrogen bond O10-H···O11 2.05 Å    3.10

**C#C[C@@]12CN[C@@H](N(C)CO)O[C@@H]1[C@H](Oc1ccccc1)CN2**

conformer  shape                                                                                                                                 ΔE (kcal/mol)
1          N5-C6-N7-C8 57°; C6-N7-C9-O10 -79°; N7-C9-O10-H33 50°; C12-C13-O14-C15 93°; C13-O14-C15-C16 -5°; hydrogen bond O10-H···O11 2.15 Å     0.00
2          N5-C6-N7-C8 -173°; C6-N7-C9-O10 -53°; N7-C9-O10-H33 78°; C12-C13-O14-C15 61°; C13-O14-C15-C16 -163°                                   0.41
3          N5-C6-N7-C8 55°; C6-N7-C9-O10 -77°; N7-C9-O10-H33 57°; C12-C13-O14-C15 164°; C13-O14-C15-C16 -177°; hydrogen bond O10-H···O11 2.08 Å  1.78
4          N5-C6-N7-C8 -170°; C6-N7-C9-O10 -56°; N7-C9-O10-H33 -73°; C12-C13-O14-C15 60°; C13-O14-C15-C16 18°                                    1.94
5          N5-C6-N7-C8 60°; C6-N7-C9-O10 160°; N7-C9-O10-H33 94°; C12-C13-O14-C15 57°; C13-O14-C15-C16 25°                                       3.85

**CS[C@@H]1c2cc[nH]c2C[C@@H]1/C=N\[C@H]1Cc2ncnnc2C1**

conformer  shape                                                         ΔE (kcal/mol)
1          C1-S2-C3-C4 51°; C9-C10-C11-N12 161°; C11-N12-C13-C14 112°    0.00
2          C1-S2-C3-C4 -159°; C9-C10-C11-N12 150°; C11-N12-C13-C14 141°  0.41
3          C1-S2-C3-C4 44°; C9-C10-C11-N12 148°; C11-N12-C13-C14 134°    0.43
4          C1-S2-C3-C4 44°; C9-C10-C11-N12 149°; C11-N12-C13-C14 133°    0.62
5          C1-S2-C3-C4 47°; C9-C10-C11-N12 117°; C11-N12-C13-C14 157°    0.79